Enthalpies of isomers of C7H9ClO2 (calculated, gas phase, 298.15 K, from a machine-learned potential, ±0.8 kJ/mol)

isomer: enthalpy above the lowest of these (kJ/mol)
- C=C[C@@H](O/C=C\Cl)[C@H]1CO1: 0
- C=C[C@@H](O/C=C\Cl)[C@@H]1CO1: 2
- C=C[C@@H](O/C=C/Cl)[C@@H]1CO1: 4
- C=C[C@@H](O/C=C/Cl)[C@H]1CO1: 5